# Calculated effects of one substituent (gas phase, 298.15 K, machine-learned potential, ±0.6 kcal/mol)

## Bond dissociation enthalpy

substituent: molecule, product, bond dissociation enthalpy (kcal/mol)
acetamido: CC(=O)Nc1cocc1NC(C)=O, CC(=O)Nc1[c]occ1NC(C)=O + [H], 121.1
aminomethyl: CC(=O)Nc1cocc1CN, CC(=O)Nc1[c]occ1CN + [H], 121.5
hydroxymethyl: CC(=O)Nc1cocc1CO, CC(=O)Nc1[c]occ1CO + [H], 121.6
fluoro: CC(=O)Nc1cocc1F, CC(=O)Nc1[c]occ1F + [H], 121.7
carbamoyl: CC(=O)Nc1cocc1C(N)=O, CC(=O)Nc1[c]occ1C(N)=O + [H], 122.2
methylsulfonyl: CC(=O)Nc1cocc1S(C)(=O)=O, CC(=O)Nc1[c]occ1S(C)(=O)=O + [H], 122.2
nitro: CC(=O)Nc1cocc1[N+](=O)[O-], CC(=O)Nc1[c]occ1[N+](=O)[O-] + [H], 122.3
methoxycarbonyl: COC(=O)c1cocc1NC(C)=O, COC(=O)c1co[c]c1NC(C)=O + [H], 122.3

## Deprotonation enthalpy

substituent: molecule, product, deprotonation enthalpy (kcal/mol)
chloro: O=C(O)CC(=O)C(O)Cl, O=C(O)[CH-]C(=O)C(O)Cl, 317.3
difluoromethyl: O=C(O)CC(=O)C(O)C(F)F, O=C(O)[CH-]C(=O)C(O)C(F)F, 320.3
carboxymethyl: O=C(O)CC(=O)C(O)CC(=O)O, O=C(O)[CH-]C(=O)C(O)CC(=O)O, 322.7
4-(trifluoromethyl)phenyl: O=C(O)CC(=O)C(O)c1ccc(C(F)(F)F)cc1, O=C(O)[CH-]C(=O)C(O)c1ccc(C(F)(F)F)cc1, 323.5
H: O=C(O)CC(=O)CO, O=C(O)[CH-]C(=O)CO, 323.6
phenoxy: O=C(O)CC(=O)C(O)Oc1ccccc1, O=C(O)[CH-]C(=O)C(O)Oc1ccccc1, 329.8

## Proton affinity

substituent: molecule, product, proton affinity (kcal/mol)
cyano: CC(C)(C)c1ncccc1C#N, CC(C)(C)c1[nH+]cccc1C#N, 219.0
formyl: CC(C)(C)c1ncccc1C=O, CC(C)(C)c1[nH+]cccc1C=O, 224.4
bromo: CC(C)(C)c1ncccc1Br, CC(C)(C)c1[nH+]cccc1Br, 225.9
methoxycarbonyl: COC(=O)c1cccnc1C(C)(C)C, COC(=O)c1ccc[nH+]c1C(C)(C)C, 228.5
methyl: Cc1cccnc1C(C)(C)C, Cc1ccc[nH+]c1C(C)(C)C, 233.1
methylthio: CSc1cccnc1C(C)(C)C, CSc1ccc[nH+]c1C(C)(C)C, 233.3
dimethylamino: CN(C)c1cccnc1C(C)(C)C, CN(C)c1ccc[nH+]c1C(C)(C)C, 233.6
benzyl: CC(C)(C)c1ncccc1Cc1ccccc1, CC(C)(C)c1[nH+]cccc1Cc1ccccc1, 234.5